# Enthalpies of isomers (calculated, gas phase, 298.15 K)

## C14H24O2S2 (±0.3 kcal/mol)

isomer: relative enthalpy (kcal/mol)
O=S(=O)([C@@H]1CCCSC1)[C@@H]1CC[C@H]2CCCC[C@H]21: 0.0
O=S(=O)([C@@H]1CCCSC1)[C@@H]1CC[C@H]2CCCC[C@@H]21: 1.6
O=S(=O)([C@@H]1CCCSC1)[C@@H]1CC[C@@H]2CCCC[C@@H]21: 7.0
O=S(=O)([C@@H]1CCCSC1)[C@H]1CC[C@@H]2CCCC[C@H]21: 7.4

## C14H15N3O4S (±0.9 kcal/mol)

CC(=O)Nc1ccc(NC(=O)c2cc[nH]c2S(C)(=O)=O)cc1: 0.0
COC(=O)c1cccc(S(N)(=O)=O)c1CCc1cncnc1: 16.6
NS(=O)(=O)CCc1ccc([C@@](O)(C=O)c2cnccn2)cc1: 27.8
COC(=O)c1nnsc1OC(=O)c1cncc(C(C)(C)C)c1: 32.7
COC(=O)O[C@@H](/C(=C(/S)c1ncco1)C1CC1)c1ccn[nH]1: 62.3
C#Cc1cccc(CCOCNc2onnc2S(C)(=O)=O)c1: 109.3

## C5H14N2O3S (±0.5 kcal/mol)

CN(C)[C@@](N)(O)CS(C)(=O)=O: 0.0
CN(C)C[C@@](N)(O)S(C)(=O)=O: 4.6
COCNS(=O)(=O)CN(C)C: 19.1
COCS(=O)(=O)NCN(C)C: 23.3

## C5H2F4N2 (±0.5 kcal/mol)

Fc1nccc(C(F)(F)F)n1: 0.0
Fc1ccc(C(F)(F)F)nn1: 26.1

## C15H15NO (±0.7 kcal/mol)

CC(=O)Cc1cccc(Cc2ccncc2)c1: 0.0
Cc1ccc([C@@H](Cc2ccccc2)N=O)cc1: 46.6
C=CO[C@@H](/C=C\C1CC1)c1ccc(C#N)cc1: 59.6

## C3H6BBrO3 (±0.18 kcal/mol)

OB(O)C/C(O)=C/Br: 0.0
OB(O)C/C(O)=C\Br: 4.5

## C16H24ClN5O (±1 kcal/mol)

CC(=O)N(C)c1nncc(NC[C@@H]2CCCCC[C@H]3N[C@@H]23)c1Cl: 0.0
C=C/C(=N\O)C1(C[C@@H]2C[C@@]2(Cl)NCn2ccnn2)CCCCC1: 51.7

## C8H11F3O4 (±0.7 kcal/mol)

C[C@@H](CC(F)(F)F)OC(=O)CCC(=O)O: 0.0
CC(=O)OC[C@@H](C)OC(=O)CC(F)(F)F: 11.1
COC(=O)CC(=O)O[C@@H](C)CC(F)(F)F: 14.1
CC(C)CC(=O)OC(=O)COC(F)(F)F: 21.7
CC(=O)C[C@@H](O)CC(=O)COC(F)(F)F: 33.9
C=C[C@@H](COC)OC(=O)COC(F)(F)F: 58.3